# Geometry and vibrations, computed (gas phase, Å, at the energy minimum)

## CCNC(=O)NCO, C4H10N2O2

18
C4H10N2O2
H -3.57 -0.88 0.17
H -1.50 -2.58 -0.60
C 1.83 0.77 -0.52
O -2.40 -2.26 -0.71
C -0.35 -0.24 -0.14
C 2.33 1.16 0.87
H 3.41 1.12 0.91
H -2.06 0.52 -0.92
O 0.14 -1.28 0.27
N -1.72 -0.03 -0.15
H 2.24 1.43 -1.28
H -2.25 -1.49 1.20
H -0.06 1.70 -0.64
H 1.92 0.49 1.62
N 0.39 0.80 -0.64
C -2.53 -1.18 0.19
H 2.15 -0.24 -0.75
H 2.02 2.18 1.11

Frequencies (harmonic, cm-1): 61, 74, 114, 138, 208, 269, 330, 360, 450, 470, 528, 534, 614, 711, 786, 802, 916, 938, 1051, 1080, 1091, 1116, 1172, 1186, 1254, 1299, 1340, 1396, 1411, 1419, 1443, 1486, 1497, 1503, 1509, 1512, 1570, 1747, 3040, 3071, 3082, 3111, 3129, 3141, 3148, 3609, 3630, 3788
Zero-point energy: 407.5 kJ/mol
Entropy at 298.15 K (vibrations below 60 cm^-1 counted as 60): 393.2 J/(mol K)
Rotational constants (GHz): 5.677, 0.995, 0.949

## CCNC(=O)NF, C3H7FN2O

14
C3H7FN2O
O -1.11 -1.67 -0.27
N -0.07 0.33 -0.64
H -3.10 -0.26 -0.51
C 1.24 -0.12 -0.18
H 1.30 1.05 1.64
H -0.23 1.30 -0.86
H 0.66 -0.59 1.83
H 1.99 0.46 -0.71
N -2.34 0.03 -1.12
H 1.34 -1.16 -0.49
C -1.12 -0.50 -0.61
H 2.39 -0.34 1.62
F -2.35 1.45 -1.02
C 1.41 0.01 1.32

Frequencies (harmonic, cm-1): 49, 85, 166, 205, 266, 327, 423, 466, 520, 622, 703, 780, 851, 908, 982, 1035, 1113, 1159, 1187, 1302, 1352, 1400, 1407, 1423, 1491, 1502, 1513, 1583, 1785, 3045, 3074, 3116, 3129, 3140, 3531, 3662
Zero-point energy: 294.9 kJ/mol
Entropy at 298.15 K (vibrations below 60 cm^-1 counted as 60): 365.6 J/(mol K)
Rotational constants (GHz): 4.645, 1.662, 1.370

## CCNC(=O)NN, C3H9N3O

16
C3H9N3O
H -0.42 1.49 -1.59
C -0.25 -0.77 0.25
H -1.32 -2.90 0.26
H 1.03 -2.10 1.08
H -1.04 1.64 0.81
C 0.01 1.64 0.51
H -0.31 -3.35 -0.91
N 0.50 0.28 0.70
H 1.19 2.14 -1.23
H -0.24 3.15 -1.01
H 1.50 0.16 0.66
N 0.42 -1.99 0.29
N -0.36 -3.15 0.07
C 0.14 2.14 -0.92
H 0.55 2.28 1.20
O -1.40 -0.66 -0.14

Frequencies (harmonic, cm-1): 81, 86, 166, 198, 223, 275, 334, 390, 479, 515, 579, 731, 774, 829, 917, 965, 1030, 1102, 1140, 1172, 1234, 1286, 1340, 1370, 1396, 1418, 1478, 1489, 1501, 1512, 1557, 1711, 1769, 3040, 3072, 3110, 3128, 3140, 3466, 3550, 3598, 3621
Zero-point energy: 363.5 kJ/mol
Entropy at 298.15 K (vibrations below 60 cm^-1 counted as 60): 370.9 J/(mol K)
Rotational constants (GHz): 6.870, 1.418, 1.316

## CCNC(=O)NOC(F)(F)F, C4H7F3N2O2

18
C4H7F3N2O2
H 1.52 0.60 2.28
H 1.70 -1.11 1.86
O 0.62 -2.04 -0.66
H 2.41 1.22 0.01
H 2.58 -0.48 -0.38
C 2.09 -0.11 1.68
H 3.13 -0.09 2.02
C -2.80 0.78 -0.64
N -1.32 -0.91 -0.94
C 0.07 -0.96 -0.64
F -3.83 -0.06 -0.70
O -1.75 0.37 -1.40
N 0.65 0.21 -0.29
H -1.52 -1.57 -1.67
F -3.17 1.95 -1.12
C 2.01 0.23 0.21
H 0.08 1.03 -0.26
F -2.47 0.93 0.64

Frequencies (harmonic, cm-1): 35, 40, 75, 85, 116, 187, 235, 272, 312, 379, 421, 427, 462, 524, 594, 625, 644, 703, 744, 783, 836, 897, 916, 978, 1093, 1113, 1158, 1187, 1246, 1256, 1299, 1305, 1353, 1400, 1422, 1444, 1490, 1501, 1513, 1581, 1787, 3045, 3076, 3116, 3128, 3142, 3555, 3671
Zero-point energy: 342.0 kJ/mol
Entropy at 298.15 K (vibrations below 60 cm^-1 counted as 60): 443.7 J/(mol K)
Rotational constants (GHz): 2.113, 0.587, 0.526

## CCNC(=O)N[N+](=O)[O-], C3H7N3O3

16
C3H7N3O3
H -1.44 1.46 -1.60
H 2.37 -1.71 0.24
O 3.88 -0.07 0.69
N -0.22 0.20 0.51
H -2.96 0.57 -1.49
C -1.89 0.52 -1.29
O 0.03 -1.95 -0.18
H 0.28 1.01 0.84
C -1.64 0.27 0.19
C 0.47 -0.91 0.26
H -1.46 -0.29 -1.88
H -2.07 1.06 0.80
H -2.09 -0.67 0.49
N 2.69 0.17 0.78
N 1.86 -0.91 0.58
O 2.19 1.25 1.07

Frequencies (harmonic, cm-1): 45, 63, 101, 123, 186, 249, 314, 375, 436, 470, 558, 587, 720, 749, 781, 794, 804, 910, 972, 1053, 1113, 1158, 1191, 1237, 1343, 1381, 1397, 1399, 1422, 1492, 1502, 1515, 1580, 1656, 1796, 3048, 3077, 3119, 3130, 3143, 3616, 3619
Zero-point energy: 324.3 kJ/mol
Entropy at 298.15 K (vibrations below 60 cm^-1 counted as 60): 401.3 J/(mol K)
Rotational constants (GHz): 3.468, 0.940, 0.802

## CCNC(=O)N[Si](C)(C)C, C6H16N2OSi

26
C6H16N2OSi
H -1.30 3.58 1.76
H -1.04 -3.38 -2.33
Si -0.11 1.69 0.71
H -0.91 2.33 -1.54
H -1.61 2.09 2.64
H 0.34 3.44 -0.98
H 1.41 1.48 2.64
C -1.50 2.51 1.64
H 1.79 2.92 1.70
H -1.26 -2.36 0.25
H 0.28 -2.24 -2.61
O 1.26 -0.64 -0.49
H 1.46 -3.09 -0.59
N -0.60 0.01 0.63
C 0.04 2.39 -1.01
H -2.45 2.42 1.11
H 0.56 -3.98 -2.74
H -1.41 -0.32 1.13
H 2.28 1.32 1.12
C 0.02 -3.21 -2.19
N -0.28 -2.23 0.07
C 0.39 -3.25 -0.72
H 0.15 -4.22 -0.28
C 1.50 1.87 1.63
H 0.78 1.83 -1.58
C 0.19 -0.94 0.03

Frequencies (harmonic, cm-1): 43, 51, 88, 106, 109, 140, 155, 161, 185, 194, 206, 227, 246, 279, 310, 330, 388, 465, 485, 632, 682, 685, 705, 710, 748, 770, 795, 806, 819, 870, 871, 890, 926, 1007, 1106, 1159, 1168, 1234, 1286, 1288, 1295, 1337, 1390, 1415, 1437, 1453, 1464, 1465, 1466, 1473, 1482, 1485, 1500, 1511, 1555, 1734, 3027, 3030, 3031, 3037, 3068, 3107, 3108, 3110, 3110, 3112, 3126, 3130, 3131, 3138, 3616, 3635
Zero-point energy: 582.0 kJ/mol
Entropy at 298.15 K (vibrations below 60 cm^-1 counted as 60): 500.6 J/(mol K)
Rotational constants (GHz): 2.239, 0.541, 0.532